Calculated bonds broken and formed (isolated molecules, 298.15 K, bond dissociation enthalpies in kcal/mol, ±0.5 kcal/mol)

O=C(O)CC#[N+][O-] + N (ammonia) → NC(=O)O + CC#[N+][O-]; broken C-C in O=C(O)CC#[N+][O-] 74.9, N-H in N (ammonia) 107.2; formed C-N in NC(=O)O 104.0, C-H in CC#[N+][O-] 89.2; ΔH 182.1 - 193.2 = -11.1 kcal/mol